Calculated positions (Å), a relaxed molecule. Atoms in the order of the SMILES, hydrogens last

atom x y z
C1 -2.030 0.411 2.532
C2 -1.443 0.892 1.595
C3 -0.732 1.444 0.439
C4 -1.468 1.135 -0.875
C5 -1.078 -0.316 -1.214
C6 0.200 -0.613 -0.394
S7 1.444 -1.380 -1.450
C8 2.722 -1.708 -0.224
C9 0.610 0.730 0.220
H10 -2.549 -0.001 3.361
H11 -0.600 2.515 0.587
H12 -2.543 1.276 -0.792
H13 -1.095 1.815 -1.641
H14 -0.901 -0.435 -2.282
H15 -1.866 -1.013 -0.937
H16 -0.033 -1.316 0.406
H17 3.111 -0.784 0.199
H18 2.333 -2.343 0.570
H19 3.528 -2.230 -0.732
H20 1.198 1.298 -0.503
H21 1.188 0.622 1.136

SMILES: C#C[C@@H]1CC[C@@H](SC)C1